**Bond strengths (computed, gas phase, 298.15 K, from a machine-learned potential, ±0.4 kcal/mol)**

**NC(=O)c1ccn[nH]1**

bond: radicals formed | bond dissociation enthalpy (kcal/mol)
C-H: NC(=O)c1[c]cn[nH]1 + [H] | 120.0
C-H: NC(=O)c1c[c]n[nH]1 + [H] | 117.8
N-H: [NH]C(=O)c1ccn[nH]1 + [H] | 112.3
C-C: N[C]=O + [c]1ccn[nH]1 | 109.7
N-H: NC(=O)C1=CC=N[N]1 + [H] | 108.0
C-N: [NH2] + O=[C]c1ccn[nH]1 | 100.9

**CSC1CCN(C)CC1**

C-H: CSC1[CH]CN(C)CC1 + [H] | 100.6
C-H: [CH2]SC1CCN(C)CC1 + [H] | 93.3
C-H: [CH2]N1CCC(SC)CC1 + [H] | 92.8
C-H: CS[C]1CCN(C)CC1 + [H] | 92.7
C-H: CSC1C[CH]N(C)CC1 + [H] | 92.0
C-N: CSC1CC[N]CC1 + [CH3] | 81.0
C-S: [CH3] + CN1CCC([S])CC1 | 73.6
C-S: C[S] + CN1CC[CH]CC1 | 72.8

**C1=CCC=C1**

C-H: [C]1=CC=CC1 + [H] | 116.2
C-H: [C]1=CCC=C1 + [H] | 115.6
C-H: [CH]1C=CC=C1 + [H] | 82.7

**CC=NC(=O)CS**

C-H: C[C]=NC(=O)CS + [H] | 98.4
C-C: [CH3] + [CH]=NC(=O)CS | 93.7
C-H: [CH2]C=NC(=O)CS + [H] | 91.0
S-H: CC=NC(=O)C[S] + [H] | 87.6
C-H: CC=NC(=O)[CH]S + [H] | 82.2
C-N: CC=[N] + O=[C]CS | 76.7
C-S: [CH2]C(=O)N=CC + [SH] | 68.6
C-C: CC=N[C]=O + [CH2]S | 66.0